**Computed conformers (gas phase, atoms numbered as in the SMILES, hydrogens last, from a machine-learned potential, ±0.1 kcal/mol)**

**C=C[C@H]1C[C@H]1/C=C/C(F)F**

| conformer | shape | energy above the lowest (kcal/mol) |
| --- | --- | --- |
| 1 | C1-C2-C3-C4 150°; C4-C5-C6-C7 -147°; C6-C7-C8-F9 -121° | 0.00 |
| 2 | C1-C2-C3-C4 24°; C4-C5-C6-C7 -144°; C6-C7-C8-F9 -122° | 0.03 |
| 3 | C1-C2-C3-C4 146°; C4-C5-C6-C7 -19°; C6-C7-C8-F9 -119° | 0.44 |
| 4 | C1-C2-C3-C4 19°; C4-C5-C6-C7 -144°; C6-C7-C8-F9 -125° | 0.94 |
| 5 | C1-C2-C3-C4 144°; C4-C5-C6-C7 -20°; C6-C7-C8-F9 -7° | 1.27 |

**C=C[C@H]1C[C@H]1/C=C\C(F)F**

| conformer | shape | energy above the lowest (kcal/mol) |
| --- | --- | --- |
| 1 | C1-C2-C3-C4 146°; C4-C5-C6-C7 -46°; C6-C7-C8-F9 -137° | 0.00 |
| 2 | C1-C2-C3-C4 151°; C4-C5-C6-C7 143°; C6-C7-C8-F9 106° | 0.13 |
| 3 | C1-C2-C3-C4 0°; C4-C5-C6-C7 -44°; C6-C7-C8-F9 -140° | 1.17 |
| 4 | C1-C2-C3-C4 27°; C4-C5-C6-C7 153°; C6-C7-C8-F9 -122° | 1.51 |

**C=C[C@H]1C[C@@H]1/C=C/C(F)F**

| conformer | shape | energy above the lowest (kcal/mol) |
| --- | --- | --- |
| 1 | C1-C2-C3-C4 17°; C4-C5-C6-C7 9°; C6-C7-C8-F9 -123° | 0.00 |
| 2 | C1-C2-C3-C4 18°; C4-C5-C6-C7 -82°; C6-C7-C8-F9 -120° | 0.35 |
| 3 | C1-C2-C3-C4 -93°; C4-C5-C6-C7 -89°; C6-C7-C8-F9 -121° | 0.57 |
| 4 | C1-C2-C3-C4 15°; C4-C5-C6-C7 -15°; C6-C7-C8-F9 3° | 0.97 |
| 5 | C1-C2-C3-C4 -92°; C4-C5-C6-C7 -40°; C6-C7-C8-F9 -125° | 1.67 |

**CP(C)C[C@H](CO)CC=O**

| conformer | shape | energy above the lowest (kcal/mol) |
| --- | --- | --- |
| 1 | C1-P2-C4-C5 -69°; P2-C4-C5-C6 -44°; C4-C5-C6-O7 -52°; C5-C6-O7-H22 83°; C4-C5-C8-C9 -163° | 0.00 |
| 2 | C1-P2-C4-C5 -163°; P2-C4-C5-C6 -63°; C4-C5-C6-O7 -47°; C5-C6-O7-H22 -47°; C4-C5-C8-C9 63°; hydrogen bond O7-H···O10 1.85 Å | 0.83 |
| 3 | C1-P2-C4-C5 178°; P2-C4-C5-C6 -170°; C4-C5-C6-O7 179°; C5-C6-O7-H22 176°; C4-C5-C8-C9 63° | 1.11 |
| 4 | C1-P2-C4-C5 76°; P2-C4-C5-C6 -169°; C4-C5-C6-O7 61°; C5-C6-O7-H22 169°; C4-C5-C8-C9 -164° | 1.19 |
| 5 | C1-P2-C4-C5 -77°; P2-C4-C5-C6 -72°; C4-C5-C6-O7 175°; C5-C6-O7-H22 -176°; C4-C5-C8-C9 -71° | 1.48 |

**[C-]#[N+]CCC**

| conformer | shape | energy above the lowest (kcal/mol) |
| --- | --- | --- |
| 1 | N2-C3-C4-C5 -63° | 0.00 |
| 2 | N2-C3-C4-C5 -179° | 0.29 |

**C=Cc1nncc2cc(N)ccc12**

| conformer | shape | energy above the lowest (kcal/mol) |
| --- | --- | --- |
| 1 | C1-C2-C3-N4 -5°; C8-C9-N10-H19 -23° | 0.00 |
| 2 | C1-C2-C3-N4 -142°; C8-C9-N10-H19 156° | 0.95 |